Calculated enthalpies of homolysis (gas phase, 298.15 K, ±0.03 eV)

**Cc1ccc(CC(O)(O)C2CC2)cc1**

bond: radicals formed; enthalpy of homolysis (eV)
C-C: [CH2]c1ccc(C)cc1 + O[C](O)C1CC1; 3.400
C-H: [CH2]c1ccc(CC(O)(O)C2CC2)cc1 + hydrogen atom, [H]; 3.877
C-H: Cc1ccc([CH]C(O)(O)C2CC2)cc1 + hydrogen atom, [H]; 4.007
C-C: Cc1ccc(C[C](O)O)cc1 + [CH]1CC1; 4.262
C-O: Cc1ccc(C[C](O)C2CC2)cc1 + hydroxyl radical, [OH]; 4.319
C-C: methyl radical, [CH3] + OC(O)(Cc1cc[c]cc1)C1CC1; 4.479
C-C: Cc1cc[c]cc1 + [CH2]C(O)(O)C1CC1; 4.588
O-H: Cc1ccc(CC([O])(O)C2CC2)cc1 + hydrogen atom, [H]; 4.659
C-H: Cc1ccc(CC(O)(O)[C]2CC2)cc1 + hydrogen atom, [H]; 4.716
C-H: Cc1ccc(CC(O)(O)C2[CH]C2)cc1 + hydrogen atom, [H]; 4.727
C-H: Cc1[c]cc(CC(O)(O)C2CC2)cc1 + hydrogen atom, [H]; 4.874
C-H: Cc1c[c]c(CC(O)(O)C2CC2)cc1 + hydrogen atom, [H]; 4.877

**Cc1ccc(CC(O)(O)c2ccc(N)cc2)cc1**

C-C: [CH2]c1ccc(C)cc1 + Nc1ccc([C](O)O)cc1; 3.011
C-H: [CH2]c1ccc(CC(O)(O)c2ccc(N)cc2)cc1 + hydrogen atom, [H]; 3.875
C-O: Cc1ccc(C[C](O)c2ccc(N)cc2)cc1 + hydroxyl radical, [OH]; 3.910
N-H: Cc1ccc(CC(O)(O)c2ccc([NH])cc2)cc1 + hydrogen atom, [H]; 3.933
C-H: Cc1ccc([CH]C(O)(O)c2ccc(N)cc2)cc1 + hydrogen atom, [H]; 3.951
C-C: Cc1ccc(C[C](O)O)cc1 + Nc1cc[c]cc1; 4.422
C-C: methyl radical, [CH3] + Nc1ccc(C(O)(O)Cc2cc[c]cc2)cc1; 4.479
C-N: Cc1ccc(CC(O)(O)c2cc[c]cc2)cc1 + amino radical, [NH2]; 4.522
C-C: Cc1cc[c]cc1 + [CH2]C(O)(O)c1ccc(N)cc1; 4.588
O-H: Cc1ccc(CC([O])(O)c2ccc(N)cc2)cc1 + hydrogen atom, [H]; 4.631
C-H: Cc1[c]cc(CC(O)(O)c2ccc(N)cc2)cc1 + hydrogen atom, [H]; 4.869
C-H: Cc1c[c]c(CC(O)(O)c2ccc(N)cc2)cc1 + hydrogen atom, [H]; 4.872
C-H: Cc1ccc(CC(O)(O)c2[c]cc(N)cc2)cc1 + hydrogen atom, [H]; 4.896
C-H: Cc1ccc(CC(O)(O)c2c[c]c(N)cc2)cc1 + hydrogen atom, [H]; 4.902